Heats of reaction (calculated, gas phase, 298.15 K, machine-learned potential, ±4 kJ/mol):

reaction: ΔH (kJ/mol)
CC(C)c1ccc2c(Cl)cc(C=O)nc2c1 + Cl → CC(C)c1ccc2ccc(C=O)nc2c1 + ClCl: 122
CC(C)c1ccc2ccc(C(N)Cl)cc2n1 + Cl → CC(C)c1ccc2ccc(CN)cc2n1 + ClCl: 142